# Electron affinities of radicals, calculated (isolated molecules, 298.15 K, ±0.5 kcal/mol)

radical,anion,electron affinity (kcal/mol)
[CH2]C(=O)Oc1cccc2cc(F)[nH]c12,[CH2-]C(=O)Oc1cccc2cc(F)[nH]c12,60.1
CC(=O)Oc1cccc2c1[N]C(F)=C2,CC(=O)Oc1cccc2cc(F)[n-]c12,68.7
O=C[C](O)C(=O)OCc1ccccc1,O=C[C-](O)C(=O)OCc1ccccc1,55.4
[O]C(C=O)C(=O)OCc1ccccc1,O=CC([O-])C(=O)OCc1ccccc1,67.4
CC#C[CH]C(=O)OO,CC#C[CH-]C(=O)OO,52.7
CC#CCC(=O)O[O],CC#CCC(=O)O[O-],59.5
CC(C)C1CCCC(C[NH])N1,CC(C)C1CCCC(C[NH-])N1,23.0
CC(C)C1CCCC(CN)[N]1,CC(C)C1CCCC(CN)[N-]1,28.2
C=C([CH]C(C)=O)C1CC1,C=C([CH-]C(C)=O)C1CC1,42.8
[CH2]C(=O)CC(=C)C1CC1,C=C(CC([CH2-])=O)C1CC1,45.5
COCOc1cccc(C([NH])=O)c1,COCOc1cccc(C([NH-])=O)c1,70.5
[NH]C(=O)c1cccnc1O,[NH-]C(=O)c1cccnc1O,89.3
NC(=O)c1cccnc1[O],NC(=O)c1cccnc1[O-],77.7
C=C[C](O)C(=O)OCc1ccccc1,C=C[C-](O)C(=O)OCc1ccccc1,35.4
C=CC([O])C(=O)OCc1ccccc1,C=CC([O-])C(=O)OCc1ccccc1,58.7
[NH]C1CC(=O)N(Cl)C1,[NH-]C1CC(=O)N(Cl)C1,38.6
NC1[CH]C(=O)N(Cl)C1,NC1[CH-]C(=O)N(Cl)C1,50.9
CCCOC(=O)[CH]CO,CCCOC(=O)[CH-]CO,45.4
CCCOC(=O)CC[O],CCCOC(=O)CC[O-],52.3